# Geometry and vibrations, calculated (gas phase, Å, at the energy minimum)

## N#C[C@@H](C[C@H]1CO1)C1CCC1, C9H13NO

Harmonic vibrations (cm^-1): 56, 58, 85, 109, 121, 161, 202, 258, 325, 382, 420, 457, 572, 582, 693, 763, 785, 804, 824, 884, 914, 940, 947, 959, 972, 994, 1040, 1072, 1101, 1124, 1155, 1159, 1168, 1178, 1206, 1241, 1252, 1263, 1267, 1276, 1281, 1292, 1310, 1347, 1357, 1396, 1461, 1478, 1485, 1492, 1520, 1537, 2287, 3042, 3051, 3056, 3059, 3066, 3073, 3099, 3113, 3119, 3124, 3138, 3139, 3209
Zero-point energy: 129.1 kcal/mol
Entropy at 298.15 K (vibrations below 60 cm^-1 counted as 60): 438.2 J/(mol K)
Rotational constants (GHz): 2.211, 0.593, 0.531

24
C9H13NO
H 0.017 -1.796 -1.969
C -0.436 0.073 -3.181
H 2.042 -1.343 3.290
H -1.179 1.736 -1.971
H 1.435 -0.809 0.982
C 1.181 -0.778 3.626
H -1.315 0.070 -3.820
C -0.225 1.292 -2.255
H 0.875 -0.938 4.651
C 0.268 0.312 -1.169
H -0.814 -0.152 2.974
O 1.154 0.587 3.195
H 1.349 0.178 -1.251
C -1.492 0.815 0.474
H 0.457 2.075 -2.578
H 0.472 1.463 0.637
H -0.188 -1.502 0.901
C -0.464 -0.821 -1.921
C 0.380 -0.612 1.179
N -2.631 0.972 0.599
C -0.055 0.567 0.300
H 0.448 -0.123 -3.785
C 0.203 -0.328 2.640
H -1.482 -0.937 -1.548

## N#C[C@@H](C[C@H]1CO1)c1cccs1, C9H9NOS

Harmonic vibrations (cm^-1): 35, 57, 59, 109, 126, 174, 226, 299, 310, 390, 428, 447, 501, 575, 593, 672, 713, 743, 766, 836, 847, 868, 871, 880, 922, 928, 988, 1055, 1065, 1087, 1101, 1118, 1161, 1164, 1187, 1240, 1254, 1273, 1299, 1354, 1371, 1395, 1460, 1483, 1491, 1536, 1582, 2295, 3052, 3060, 3108, 3113, 3136, 3210, 3213, 3229, 3257
Zero-point energy: 101.1 kcal/mol
Entropy at 298.15 K (vibrations below 60 cm^-1 counted as 60): 446.0 J/(mol K)
Rotational constants (GHz): 1.076, 0.696, 0.540

21
C9H9NOS
S 0.612 1.100 1.960
H -0.876 -1.652 1.238
C -1.582 -0.976 -0.732
C -0.554 1.336 -0.569
H 1.987 0.065 -1.197
C -0.201 1.336 -1.994
H -0.559 -2.835 -0.134
C 1.776 0.279 -0.160
H -2.047 0.488 0.731
H -0.815 2.364 -0.310
N 0.065 1.301 -3.118
H -2.638 0.870 -0.887
C -1.094 -1.965 0.224
C -1.797 0.454 -0.330
C 0.631 0.900 0.251
C 2.644 -0.043 0.921
H 2.582 0.233 3.103
H 3.597 -0.533 0.804
H -1.392 -1.150 -1.786
C 2.140 0.341 2.128
O -2.478 -1.916 -0.141

## N#C[C@@H](CC=O)C1CC1, C7H9NO

Harmonic vibrations (cm^-1): 67, 85, 141, 144, 157, 224, 253, 353, 414, 541, 598, 662, 710, 788, 808, 845, 913, 940, 960, 984, 1056, 1072, 1090, 1104, 1145, 1160, 1207, 1226, 1243, 1290, 1345, 1387, 1408, 1418, 1453, 1475, 1520, 1782, 2292, 2945, 3037, 3064, 3082, 3145, 3152, 3194, 3234, 3248
Zero-point energy: 92.0 kcal/mol
Entropy at 298.15 K (vibrations below 60 cm^-1 counted as 60): 396.2 J/(mol K)
Rotational constants (GHz): 2.321, 1.255, 0.938

18
C7H9NO
C -1.209 -1.098 -0.355
O 0.124 -1.843 -2.206
H 1.691 1.181 1.675
H 0.176 2.618 -0.612
C 0.084 -0.735 0.378
H 1.039 0.363 -1.232
C -0.968 -1.616 -1.746
H -1.877 -1.801 -2.343
C 0.731 0.506 -0.207
N -0.463 -0.402 2.921
H -1.871 -0.231 -0.414
H -1.767 -1.871 0.181
C 1.587 1.411 0.625
C -0.209 -0.560 1.804
H -0.541 1.936 0.920
H 0.782 -1.570 0.287
H 2.460 1.839 0.159
C 0.230 1.872 0.165

## N#C[C@@H](CCC(=O)O)C1CC1, C8H11NO2

Harmonic vibrations (cm^-1): 36, 46, 69, 96, 134, 161, 212, 272, 301, 362, 388, 511, 519, 529, 570, 632, 660, 763, 797, 836, 842, 889, 924, 961, 972, 1018, 1057, 1082, 1090, 1118, 1137, 1158, 1184, 1202, 1216, 1227, 1263, 1307, 1322, 1352, 1389, 1431, 1436, 1468, 1477, 1486, 1520, 1809, 2286, 3055, 3058, 3066, 3099, 3114, 3144, 3150, 3164, 3233, 3246, 3770
Zero-point energy: 113.8 kcal/mol
Entropy at 298.15 K (vibrations below 60 cm^-1 counted as 60): 443.7 J/(mol K)
Rotational constants (GHz): 1.644, 0.680, 0.553

22
C8H11NO2
H -1.910 1.682 -0.716
C 0.259 0.375 0.445
C -0.123 1.554 1.236
C -0.043 0.615 -1.038
C 2.088 -0.792 1.867
H -1.654 1.183 -2.366
H 0.295 -0.265 -1.584
H -4.146 -0.907 -1.194
O -3.668 -0.082 -1.346
H -0.351 -0.461 0.793
C -2.369 -0.345 -1.115
C 1.712 0.030 0.672
H 2.414 0.791 0.358
N -0.433 2.501 1.825
H 0.544 1.467 -1.383
H 3.027 -0.578 2.353
C 2.123 -1.402 0.492
O -1.975 -1.435 -0.786
C -1.512 0.872 -1.330
H 1.291 -1.095 2.530
H 3.087 -1.602 0.050
H 1.346 -2.108 0.236